## Conformers, computed (isolated molecules, atoms numbered as in the SMILES, hydrogens last, machine-learned potential, ±0.4 kJ/mol)

### C[Si](C)(C)c1cc(CN)n[nH]1

| conformer | shape | relative energy (kJ/mol) |
| --- | --- | --- |
| 1 | C1-Si2-C5-C6 164°; C6-C7-C8-N9 -41°; C7-C8-N9-H24 178° | 0.0 |
| 2 | C1-Si2-C5-C6 -1°; C6-C7-C8-N9 -147°; C7-C8-N9-H24 -54° | 0.5 |
| 3 | C1-Si2-C5-C6 -47°; C6-C7-C8-N9 101°; C7-C8-N9-H24 174° | 2.4 |
| 4 | C1-Si2-C5-C6 1°; C6-C7-C8-N9 -65°; C7-C8-N9-H24 57° | 7.3 |

### C[Si](C)(C)c1cc(Cc2ccccc2)n[nH]1

| conformer | shape | relative energy (kJ/mol) |
| --- | --- | --- |
| 1 | C1-Si2-C5-C6 58°; C6-C7-C8-C9 -61°; C7-C8-C9-C10 118° | 0.0 |
| 2 | C1-Si2-C5-C6 -95°; C6-C7-C8-C9 -70°; C7-C8-C9-C10 125° | 0.4 |
| 3 | C1-Si2-C5-C6 -53°; C6-C7-C8-C9 -53°; C7-C8-C9-C10 104° | 0.4 |
| 4 | C1-Si2-C5-C6 -134°; C6-C7-C8-C9 63°; C7-C8-C9-C10 55° | 0.5 |
| 5 | C1-Si2-C5-C6 -95°; C6-C7-C8-C9 44°; C7-C8-C9-C10 -109° | 0.8 |

### Cc1cc(Oc2ccccc2)[nH]n1

| conformer | shape | relative energy (kJ/mol) |
| --- | --- | --- |
| 1 | C3-C4-O5-C6 -23°; C4-O5-C6-C7 137° | 0.0 |
| 2 | C3-C4-O5-C6 -82°; C4-O5-C6-C7 175° | 0.1 |

### Cc1ccc(-c2cc(C(C)C)[nH]n2)cc1

| conformer | shape | relative energy (kJ/mol) |
| --- | --- | --- |
| 1 | C4-C5-C6-C7 1°; C7-C8-C9-C10 -69° | 0.0 |
| 2 | C4-C5-C6-C7 -2°; C7-C8-C9-C10 118° | 0.6 |

### Cc1ccc(-c2cc(CCO)[nH]n2)cc1

| conformer | shape | relative energy (kJ/mol) |
| --- | --- | --- |
| 1 | C4-C5-C6-C7 0°; C7-C8-C9-C10 130°; C8-C9-C10-O11 67°; C9-C10-O11-H26 -177°; hydrogen bond N12-H···O11 2.24 Å | 0.0 |
| 2 | C4-C5-C6-C7 166°; C7-C8-C9-C10 -141°; C8-C9-C10-O11 -64°; C9-C10-O11-H26 -73°; hydrogen bond N12-H···O11 2.19 Å | 2.2 |
| 3 | C4-C5-C6-C7 -3°; C7-C8-C9-C10 -92°; C8-C9-C10-O11 -60°; C9-C10-O11-H26 74° | 4.1 |
| 4 | C4-C5-C6-C7 -5°; C7-C8-C9-C10 -83°; C8-C9-C10-O11 -178°; C9-C10-O11-H26 -178° | 10.6 |
| 5 | C4-C5-C6-C7 -177°; C7-C8-C9-C10 64°; C8-C9-C10-O11 -69°; C9-C10-O11-H26 170° | 12.5 |

### Cc1ccc(-c2cc([S@](C)=O)[nH]n2)cc1

| conformer | shape | relative energy (kJ/mol) |
| --- | --- | --- |
| 1 | C4-C5-C6-C7 174°; C7-C8-S9-C10 -72° | 0.0 |
| 2 | C4-C5-C6-C7 -8°; C7-C8-S9-C10 -73° | 0.1 |
| 3 | C4-C5-C6-C7 -163°; C7-C8-S9-C10 71° | 13.4 |